Bonds broken and formed (calculated, gas phase, 298.15 K, bond dissociation enthalpies in kcal/mol, from a machine-learned potential, ±0.6 kcal/mol)

CC(=O)COc1cccc(N)c1 + Cl -> CCl + Nc1cccc(OCC=O)c1; broken C-C in CC(=O)COc1cccc(N)c1 86.5, Cl-H in Cl 103.0; formed C-Cl in CCl 83.6, C-H in Nc1cccc(OCC=O)c1 90.0; ΔH 189.5 - 173.6 = 15.9 kcal/mol

NC(Cc1ccncc1)OC(F)(F)F + O -> NC(O)OC(F)(F)F + Cc1ccncc1; broken C-C in NC(Cc1ccncc1)OC(F)(F)F 79.6, O-H in O 118.6; formed C-O in NC(O)OC(F)(F)F 101.4, C-H in Cc1ccncc1 90.8; ΔH 198.2 - 192.2 = 6.0 kcal/mol

CCC(O)NC(=O)c1ccccc1 + Cl -> CCC(O)NC(=O)c1ccc(Cl)cc1 + [H][H]; broken C-H in CCC(O)NC(=O)c1ccccc1 112.9, Cl-H in Cl 103.0; formed C-Cl in CCC(O)NC(=O)c1ccc(Cl)cc1 96.9, H-H in [H][H] 104.1; ΔH 215.9 - 201.0 = 14.9 kcal/mol